Conformers, calculated (gas phase, atoms numbered as in the SMILES, hydrogens last, machine-learned potential, ±0.4 kJ/mol)

**C=C[C@@H](OC(C)=O)S/C=C\O**

conformer: shape, energy above the lowest (kJ/mol)
1: C1-C2-C3-O4 130°; C2-C3-O4-C5 -162°; C3-O4-C5-C6 -179°; C2-C3-S8-C9 89°; C3-S8-C9-C10 73°; hydrogen bond O11-H···O7 1.93 Å, 0.00
2: C1-C2-C3-O4 130°; C2-C3-O4-C5 -161°; C3-O4-C5-C6 179°; C2-C3-S8-C9 89°; C3-S8-C9-C10 73°; hydrogen bond O11-H···O7 1.93 Å, 0.97
3: C1-C2-C3-O4 130°; C2-C3-O4-C5 -134°; C3-O4-C5-C6 -174°; C2-C3-S8-C9 -177°; C3-S8-C9-C10 94°, 3.67
4: C1-C2-C3-O4 -10°; C2-C3-O4-C5 -151°; C3-O4-C5-C6 -175°; C2-C3-S8-C9 -56°; C3-S8-C9-C10 102°, 5.82
5: C1-C2-C3-O4 124°; C2-C3-O4-C5 -159°; C3-O4-C5-C6 -176°; C2-C3-S8-C9 -65°; C3-S8-C9-C10 -96°, 5.92

**CC(C)(C)C(=O)CCC(=O)Cc1ccccc1**

1: C1-C2-C5-O6 15°; C2-C5-C7-C8 -159°; C5-C7-C8-C9 65°; C7-C8-C9-O10 7°; C8-C9-C11-C12 62°, 0.00
2: C1-C2-C5-O6 138°; C2-C5-C7-C8 -161°; C5-C7-C8-C9 65°; C7-C8-C9-O10 10°; C8-C9-C11-C12 66°, 0.15
3: C1-C2-C5-O6 98°; C2-C5-C7-C8 164°; C5-C7-C8-C9 -62°; C7-C8-C9-O10 -26°; C8-C9-C11-C12 168°, 1.97
4: C1-C2-C5-O6 138°; C2-C5-C7-C8 -163°; C5-C7-C8-C9 -171°; C7-C8-C9-O10 11°; C8-C9-C11-C12 83°, 5.55
5: C1-C2-C5-O6 -143°; C2-C5-C7-C8 167°; C5-C7-C8-C9 176°; C7-C8-C9-O10 -7°; C8-C9-C11-C12 58°, 7.66

**C#CCO[SiH3]**

1: C2-C3-O4-Si5 -59°, 0.00
2: C2-C3-O4-Si5 -179°, 3.92

**C[C@@H]1CC[C@@H](C(=O)O)C1=O**

1: C4-C5-C6-O7 -21°; C5-C6-O8-H20 -12°; hydrogen bond O8-H···O10 1.85 Å, 0.00
2: C4-C5-C6-O7 33°; C5-C6-O8-H20 -176°, 3.72
3: C4-C5-C6-O7 -16°; C5-C6-O8-H20 -12°; hydrogen bond O8-H···O10 1.91 Å, 6.80
4: C4-C5-C6-O7 -121°; C5-C6-O8-H20 178°, 7.01
5: C4-C5-C6-O7 77°; C5-C6-O8-H20 178°, 11.86

**NCOCO**

1: H6-N1-C2-O3 59°; N1-C2-O3-C4 -87°; C2-O3-C4-O5 70°; O3-C4-O5-H12 66°, 0.00
2: H6-N1-C2-O3 63°; N1-C2-O3-C4 178°; C2-O3-C4-O5 70°; O3-C4-O5-H12 65°, 0.97
3: H6-N1-C2-O3 -77°; N1-C2-O3-C4 -63°; C2-O3-C4-O5 83°; O3-C4-O5-H12 -58°; hydrogen bond O5-H···N1 2.11 Å, 2.70
4: H6-N1-C2-O3 85°; N1-C2-O3-C4 68°; C2-O3-C4-O5 71°; O3-C4-O5-H12 64°, 6.26
5: H6-N1-C2-O3 56°; N1-C2-O3-C4 -171°; C2-O3-C4-O5 -72°; O3-C4-O5-H12 86°, 9.32

**O=C(O)[C@@H]1C[C@@H](O[C@@H]2CCCNC2)[C@H](C(=O)CCOC(F)(F)F)C1**

1: O1-C2-O3-H25 1°; O1-C2-C4-C5 12°; C5-C6-O7-C8 -73°; C6-O7-C8-C9 -138°; C6-C14-C15-O16 -90°; O7 on C8 equatorial, 0.00
2: O1-C2-O3-H25 3°; O1-C2-C4-C5 2°; C5-C6-O7-C8 -74°; C6-O7-C8-C9 -88°; C6-C14-C15-O16 176°; O7 on C8 axial, 0.41
3: O1-C2-O3-H25 -1°; O1-C2-C4-C5 93°; C5-C6-O7-C8 -115°; C6-O7-C8-C9 -167°; C6-C14-C15-O16 -15°; O7 on C8 axial, 1.28
4: O1-C2-O3-H25 0°; O1-C2-C4-C5 32°; C5-C6-O7-C8 -100°; C6-O7-C8-C9 -169°; C6-C14-C15-O16 -3°; O7 on C8 equatorial, 1.35
5: O1-C2-O3-H25 1°; O1-C2-C4-C5 21°; C5-C6-O7-C8 -90°; C6-O7-C8-C9 -154°; C6-C14-C15-O16 151°; O7 on C8 axial, 1.48